# Computed conformers of C=C[C@H](C#CC)N/C=C\C (isolated molecules, atoms numbered as in the SMILES, hydrogens last, from a machine-learned potential, ±0.4 kJ/mol)

| conformer | shape | relative energy (kJ/mol) |
| --- | --- | --- |
| 1 | C1-C2-C3-C4 2°; C2-C3-N7-C8 -168°; C3-N7-C8-C9 -142° | 0.0 |
| 2 | C1-C2-C3-C4 -3°; C2-C3-N7-C8 67°; C3-N7-C8-C9 155° | 3.3 |
| 3 | C1-C2-C3-C4 -120°; C2-C3-N7-C8 -71°; C3-N7-C8-C9 -146° | 4.4 |
| 4 | C1-C2-C3-C4 -124°; C2-C3-N7-C8 178°; C3-N7-C8-C9 143° | 5.6 |
| 5 | C1-C2-C3-C4 -123°; C2-C3-N7-C8 -61°; C3-N7-C8-C9 148° | 5.8 |